Computed tautomers (isolated molecules, 298.15 K, machine-learned potential, ±0.02 eV)

tautomer A	tautomer B	ΔH (A to B) (eV)	ΔG (A to B) (eV)	B at equilibrium (%)
CP(C)NC(=C(O)O)C(F)(F)F	CP(C)NC(C(=O)O)C(F)(F)F	-0.784	-0.815	>99
CP(C)NC(=C(O)O)c1ccccc1	CP(C)NC(C(=O)O)c1ccccc1	-0.770	-0.811	>99
CP(C)NC(C(=O)O)=C(N)O	CP(C)NC(C(N)=O)C(=O)O	-0.403	-0.442	>99
CP(C)NC(C(=N)O)C(=O)O	CP(C)NC(C(N)=O)C(=O)O	-0.514	-0.531	>99
CP(C)NC(C(=N)O)=C(O)O	CP(C)NC(C(N)=O)C(=O)O	-0.926	-0.976	>99
CP(C)NC(C(N)=O)=C(O)O	CP(C)NC(C(N)=O)C(=O)O	-0.462	-0.458	>99
CP(C)NC(Cc1ccccc1)=C(O)O	CP(C)NC(Cc1ccccc1)C(=O)O	-0.923	-0.886	>99
CS(=O)C(NS)=C(O)O	CS(=O)C(NS)C(=O)O	-0.755	-0.737	>99
CS(=O)C(Nc1ccc([N+](=O)[O-])cc1)=C(O)O	CS(=O)C(Nc1ccc([N+](=O)[O-])cc1)C(=O)O	-0.748	-0.748	>99
CS(=O)C(=Nc1ccc([N+](=O)[O-])cc1)C(O)O	CS(=O)C(Nc1ccc([N+](=O)[O-])cc1)C(=O)O	-1.158	-1.137	>99